Electron affinities of radicals (computed, gas phase, 298.15 K, machine-learned potential, ±0.02 eV)

radical	anion	electron affinity (eV)
[C]#CN1CC(C(C)=O)CC1=O	[C-]#CN1CC(C(C)=O)CC1=O	3.054
C#CN1C[C](C(C)=O)CC1=O	C#CN1C[C-](C(C)=O)CC1=O	2.210
C#CN1CC(C([CH2])=O)CC1=O	C#CN1CC(C([CH2-])=O)CC1=O	2.559
C#CN1CC(C(C)=O)[CH]C1=O	C#CN1CC(C(C)=O)[CH-]C1=O	2.192
[NH]C(=O)C1C=N1	[NH-]C(=O)C1C=N1	2.958
CN(C)c1ccc([NH])cn1	CN(C)c1ccc([NH-])cn1	1.486
[CH2]S(=O)C=CCC(C)(C)C	[CH2-]S(=O)C=CCC(C)(C)C	1.867
[CH2]C(=O)OC1CCC(S)C1	[CH2-]C(=O)OC1CCC(S)C1	1.942
CC(=O)OC1CCC([S])C1	CC(=O)OC1CCC([S-])C1	2.288
CC(C)CC=C[CH]C=O	CC(C)CC=C[CH-]C=O	1.861
C=C[C](C=O)OC	C=C[C-](C=O)OC	1.740